**Calculated tautomers (isolated molecules, 298.15 K, machine-learned potential, ±1.5 kJ/mol)**

tautomer A,tautomer B,ΔH (A to B) (kJ/mol),ΔG (A to B) (kJ/mol)
N#CCCC(O)N=O,N#CCCC(=O)NO,-100,-100
N#CCCC(O)=NO,N#CCCC(=O)NO,-6,-5
N#CCC=C(O)NO,N#CCCC(=O)NO,-91,-90